Conformers (computed, isolated molecules, atoms numbered as in the SMILES, hydrogens last, ±0.4 kJ/mol):

CCCOC(=O)c1cccc(C#N)c1

conformer	shape	ΔE (kJ/mol)
1	C1-C2-C3-O4 -64°; C2-C3-O4-C5 179°; C3-O4-C5-O6 0°; O4-C5-C7-C8 -180°	0.00
2	C1-C2-C3-O4 -180°; C2-C3-O4-C5 180°; C3-O4-C5-O6 0°; O4-C5-C7-C8 180°	0.62
3	C1-C2-C3-O4 -59°; C2-C3-O4-C5 -84°; C3-O4-C5-O6 -2°; O4-C5-C7-C8 178°	0.74
4	C1-C2-C3-O4 -63°; C2-C3-O4-C5 179°; C3-O4-C5-O6 0°; O4-C5-C7-C8 0°	1.20
5	C1-C2-C3-O4 -180°; C2-C3-O4-C5 180°; C3-O4-C5-O6 0°; O4-C5-C7-C8 0°	1.74

O=C(C[SiH3])NCO

conformer	shape	ΔE (kJ/mol)
1	O1-C2-C3-Si4 -68°; O1-C2-N5-C6 -5°; C2-N5-C6-O7 -65°; N5-C6-O7-H16 68°	0.00
2	O1-C2-C3-Si4 -73°; O1-C2-N5-C6 -179°; C2-N5-C6-O7 -69°; N5-C6-O7-H16 -56°	16.71
3	O1-C2-C3-Si4 -10°; O1-C2-N5-C6 174°; C2-N5-C6-O7 -72°; N5-C6-O7-H16 -62°	16.81

CC(=O)[C@H](C)C[C@H]1CC[C@@]23CCO[C@@H]2C[C@@H]3C1

conformer	shape	ΔE (kJ/mol)
1	C1-C2-C4-C5 -92°; C2-C4-C6-C7 -83°; C4-C6-C7-C8 61°; C6 on C7 axial; C11 on C10 axial; C14 on C10 equatorial; C15 on C16 equatorial	0.00
2	C1-C2-C4-C5 -153°; C2-C4-C6-C7 -159°; C4-C6-C7-C8 78°; C6 on C7 axial; C11 on C10 axial; C14 on C10 equatorial; C15 on C16 equatorial	3.05
3	C1-C2-C4-C5 -91°; C2-C4-C6-C7 -63°; C4-C6-C7-C8 176°	4.46
4	C1-C2-C4-C5 -177°; C2-C4-C6-C7 81°; C4-C6-C7-C8 168°; C6 on C7 axial; C11 on C10 axial; C14 on C10 equatorial; C15 on C16 equatorial	4.53
5	C1-C2-C4-C5 40°; C2-C4-C6-C7 -178°; C4-C6-C7-C8 58°; C6 on C7 axial; C11 on C10 axial; C14 on C10 equatorial; C15 on C16 equatorial	5.97

CC(=O)[C@H](C)C[C@@H]1CC[C@]23CCO[C@@H]2C[C@H]3C1

conformer	shape	ΔE (kJ/mol)
1	C1-C2-C4-C5 52°; C2-C4-C6-C7 -49°; C4-C6-C7-C8 -60°	0.00
2	C1-C2-C4-C5 -90°; C2-C4-C6-C7 -60°; C4-C6-C7-C8 -61°	0.27
3	C1-C2-C4-C5 -121°; C2-C4-C6-C7 -59°; C4-C6-C7-C8 -65°	0.62
4	C1-C2-C4-C5 -58°; C2-C4-C6-C7 -175°; C4-C6-C7-C8 -176°	2.77
5	C1-C2-C4-C5 72°; C2-C4-C6-C7 -173°; C4-C6-C7-C8 -175°	4.82

O=C[C@H]1CCC[C@H](OO)C1

conformer	shape	ΔE (kJ/mol)
1	O1-C2-C3-C4 -122°; C6-C7-O8-O9 63°; C7-O8-O9-H20 117°; C2 on C3 equatorial; O8 on C7 axial	0.00
2	O1-C2-C3-C4 -2°; C6-C7-O8-O9 177°; C7-O8-O9-H20 -118°; C2 on C3 equatorial; O8 on C7 axial	0.22
3	O1-C2-C3-C4 -120°; C6-C7-O8-O9 69°; C7-O8-O9-H20 -116°; C2 on C3 equatorial; O8 on C7 axial	2.59
4	O1-C2-C3-C4 -1°; C6-C7-O8-O9 170°; C7-O8-O9-H20 132°; C2 on C3 equatorial; O8 on C7 axial	3.32
5	O1-C2-C3-C4 -128°; C6-C7-O8-O9 -62°; C7-O8-O9-H20 -120°; C2 on C3 axial; O8 on C7 equatorial	6.44

C[Si](C)(C)[C@H]1NC(=O)[C@H]1[C@H]1CO1

conformer	shape	ΔE (kJ/mol)
1	C1-Si2-C5-N6 -28°; C7-C9-C10-C11 -28°	0.00
2	C1-Si2-C5-N6 66°; C7-C9-C10-C11 -168°	12.00